Reaction enthalpies from bond strengths (computed, isolated molecules, 298.15 K, bond dissociation enthalpies in kJ/mol, ±1.9 kJ/mol):

COc1ncncn1 + ClCl → COc1ncnc(Cl)n1 + Cl
Broken: C-H in COc1ncncn1 451.9, Cl-Cl in ClCl 242.0
Formed: C-Cl in COc1ncnc(Cl)n1 389.1, H-Cl in Cl 431.1
ΔH = 693.9 - 820.2 = -126.3 kJ/mol

COc1ncno1 + S → Sc1ncno1 + CO
Broken: C-O in COc1ncno1 478.4, S-H in S 380.5
Formed: C-S in Sc1ncno1 396.2, O-H in CO 438.1
ΔH = 858.9 - 834.3 = 24.6 kJ/mol

COc1ncsn1 + N → CON + c1ncsn1
Broken: O-C in COc1ncsn1 454.2, N-H in N 448.6
Formed: O-N in CON 231.3, C-H in c1ncsn1 476.7
ΔH = 902.8 - 708.0 = 194.8 kJ/mol